## Calculated isomers (gas phase, 298.15 K)

### C19H24N2OS (±1.4 kJ/mol)

isomer: ΔH relative to the lowest isomer listed (kJ/mol)
c1ccc2c(SC[C@H]3CCO[C@@H]4CCCN[C@H]4C3)ccnc2c1: 0
c1ccc2c(SC[C@H]3CCO[C@H]4CCCN[C@H]4C3)ccnc2c1: 4
c1ccc2c(SC[C@H]3CCO[C@H]4CCCN[C@@H]4C3)ccnc2c1: 5
c1ccc2c(SC[C@H]3CCO[C@@H]4CCCN[C@@H]4C3)ccnc2c1: 15

### C17H24FN3O2S (±1.4 kJ/mol)

C#C[C@]1(S(N)(=O)=O)CC[C@H](CCc2ccc(CC)nc2)CN[C@H]1F: 0
C#C[C@]1(S(N)(=O)=O)CC[C@@H](CCc2ccc(CC)nc2)CN[C@H]1F: 3
C#C[C@]1(S(N)(=O)=O)CC[C@H](CCc2ccc(CC)nc2)CN[C@@H]1F: 7
C#C[C@]1(S(N)(=O)=O)CC[C@@H](CCc2ccc(CC)nc2)CN[C@@H]1F: 9

### C11H14O3 (±1 kJ/mol)

CC(=O)C/C=C/C=C/C=C\OC(C)=O: 0
CC(=O)C/C=C/C=C/C=C/OC(C)=O: 1
CC(=O)C/C=C/C=C\C=C/OC(C)=O: 6
CC(=O)C/C=C/C=C\C=C\OC(C)=O: 8

### C9H8ClF3O2 (±3 kJ/mol)

OC(O)(CC(F)(F)F)c1ccc(Cl)cc1: 0
OC(O)(CCl)c1ccc(C(F)(F)F)cc1: 1

### C16H10N2 (±1.2 kJ/mol)

N#Cc1ccc(/C=C/c2ccc(C#N)cc2)cc1: 0
N#Cc1ccc(/C=C\c2ccc(C#N)cc2)cc1: 13

### C9H11NOS (±0.9 kJ/mol)

CS[C@H]1C[N@]1Oc1ccccc1: 0
CS[C@H]1C[N@@]1Oc1ccccc1: 5

### C5H11N3O2 (±1.9 kJ/mol)

CCNC(=O)NCC(N)=O: 0
CNC(=O)NCNC(C)=O: 7
CC(=O)NCNCC(N)=O: 39
NCCNC(=O)NCC=O: 98
N=C(CCN)OCC(N)=O: 104
N[C@H]1CCC[C@H]([N+](=O)[O-])N1: 349

### C14H23N5S (±1.3 kJ/mol)

C1C[C@H]2C[C@H]3C[C@H](NCc4nnns4)CC[C@@H]3N[C@@H]2C1: 0
C1C[C@H]2C[C@H]3C[C@H](NCc4nnns4)CC[C@H]3N[C@H]2C1: 20
C1C[C@H]2C[C@H]3C[C@@H](NCc4nnns4)CC[C@H]3N[C@H]2C1: 21
C1C[C@H]2C[C@H]3C[C@@H](NCc4nnns4)CC[C@H]3N[C@@H]2C1: 31